Heats of reaction, calculated (isolated molecules, 298.15 K, ±3 kJ/mol):

| reaction | reaction enthalpy (kJ/mol) | ΔG (kJ/mol) |
| --- | --- | --- |
| CC#CC1(Cl)CCC1[N+](=O)[O-] + hydrogen chloride, Cl = CC#CC1CCC1[N+](=O)[O-] + chlorine, ClCl | 113 | 110 |
| C#CC1CCC1[N+](=O)[O-] + ethane, CC = CC#CC1CCC1[N+](=O)[O-] + methane, C | -31 | -32 |
| CC#CC1CCC1N + 2 water, O = CC#CC1CCC1[N+](=O)[O-] + 3 hydrogen, [H][H] | 438 | 423 |
| propyne, C#CC + CC1CCC1[N+](=O)[O-] = CC#CC1CCC1[N+](=O)[O-] + methane, C | -21 | -20 |
| CC#CC(C)C(C)[N+](=O)[O-] = CC#CC1CCC1[N+](=O)[O-] + hydrogen, [H][H] | 148 | 117 |
| CC#CCC(CC)[N+](=O)[O-] = CC#CC1CCC1[N+](=O)[O-] + hydrogen, [H][H] | 143 | 112 |
| CC#CC1CCC1(Cl)[N+](=O)[O-] + hydrogen chloride, Cl = CC#CC1CCC1[N+](=O)[O-] + chlorine, ClCl | 105 | 102 |
| CC=CC1CCC1[N+](=O)[O-] = CC#CC1CCC1[N+](=O)[O-] + hydrogen, [H][H] | 163 | 122 |
| COC(=O)CC(=O)OCCCl + hydrogen chloride, Cl = CCOC(=O)CC(=O)OC + chlorine, ClCl | 114 | 112 |
| CCOC(=O)CC(=O)O + methanol, CO = CCOC(=O)CC(=O)OC + water, O | -19 | -16 |
| ethane, CC + COC(=O)CC(=O)OC = CCOC(=O)CC(=O)OC + methane, C | -24 | -19 |
| COC(=O)CC(=O)OC(C)Cl + hydrogen chloride, Cl = CCOC(=O)CC(=O)OC + chlorine, ClCl | 128 | 125 |
| CCC(=O)OC + CCOC=O = CCOC(=O)CC(=O)OC + methane, C | -26 | -16 |
| ethanol, CCO + COC(=O)CC(=O)O = CCOC(=O)CC(=O)OC + water, O | -19 | -14 |
| CCC(=O)CCC(=O)OC(F)(F)F + formic acid, O=CO = O=C(O)CC(=O)CCC(=O)OC(F)(F)F + methane, C | -29 | -19 |
| CN=C(CCC(=O)OC(F)(F)F)CC(=O)O + water, O = O=C(O)CC(=O)CCC(=O)OC(F)(F)F + methylamine, CN | 1 | -2 |
| COC(=O)CC(=O)CCC(=O)OC(F)(F)F + water, O = O=C(O)CC(=O)CCC(=O)OC(F)(F)F + methanol, CO | 22 | 16 |
| O=C(O)CC(O)(O)CCC(=O)OC(F)(F)F = O=C(O)CC(=O)CCC(=O)OC(F)(F)F + water, O | 33 | -17 |
| CC(=O)CCC(=O)OC(F)(F)F + carbon dioxide, O=C=O = O=C(O)CC(=O)CCC(=O)OC(F)(F)F | 39 | 86 |
| CNC(=O)CC(=O)CCC(=O)OC(F)(F)F + water, O = O=C(O)CC(=O)CCC(=O)OC(F)(F)F + methylamine, CN | 37 | 32 |
| N#CC(O)(CCC(=O)OC(F)(F)F)CC(=O)O = O=C(O)CC(=O)CCC(=O)OC(F)(F)F + hydrogen cyanide, C#N | 52 | 3 |
| O=C(O)CCC(=O)CC(=O)O + OC(F)(F)F = O=C(O)CC(=O)CCC(=O)OC(F)(F)F + water, O | 29 | 36 |
| CNC(=O)c1cscn1 + water, O = O=C(O)c1cscn1 + methylamine, CN | 44 | 42 |
| O=C(O)c1csc(Cl)n1 + hydrogen chloride, Cl = O=C(O)c1cscn1 + chlorine, ClCl | 108 | 107 |
| O=C(O)c1ncsc1Cl + hydrogen chloride, Cl = O=C(O)c1cscn1 + chlorine, ClCl | 90 | 89 |
| Cc1cscn1 + formic acid, O=CO = O=C(O)c1cscn1 + methane, C | -30 | -20 |
| O=C(O)c1ncsc1[N+](=O)[O-] + water, O = O=C(O)c1cscn1 + nitric acid, O[N+](=O)[O-] | 56 | 52 |
| c1cscn1 + carbon dioxide, O=C=O = O=C(O)c1cscn1 | 20 | 65 |
| COC(=O)c1cscn1 + water, O = O=C(O)c1cscn1 + methanol, CO | 15 | 11 |
| O=C(O)c1csc([N+](=O)[O-])n1 + water, O = O=C(O)c1cscn1 + nitric acid, O[N+](=O)[O-] | 89 | 85 |
| CCC(=O)c1cccc(F)c1 + methanol, CO = O=C(CCO)c1cccc(F)c1 + methane, C | -31 | -20 |
| O=C(CCO)c1ccc([N+](=O)[O-])c(F)c1 + water, O = O=C(CCO)c1cccc(F)c1 + nitric acid, O[N+](=O)[O-] | 91 | 85 |
| COC(O)(CCO)c1cccc(F)c1 = O=C(CCO)c1cccc(F)c1 + methanol, CO | 33 | -22 |
| O=C(CCO)c1cc(F)ccc1Cl + hydrogen chloride, Cl = O=C(CCO)c1cccc(F)c1 + chlorine, ClCl | 100 | 97 |
| OCCC(O)c1cccc(F)c1 = O=C(CCO)c1cccc(F)c1 + hydrogen, [H][H] | 51 | 16 |
| OCCC(=NO)c1cccc(F)c1 + water, O = O=C(CCO)c1cccc(F)c1 + hydroxylamine, NO | 33 | 26 |
| O=C(CCO)c1cc(F)cc([N+](=O)[O-])c1 + water, O = O=C(CCO)c1cccc(F)c1 + nitric acid, O[N+](=O)[O-] | 117 | 111 |
| O=C(CCO)c1ccc(Cl)c(F)c1 + hydrogen chloride, Cl = O=C(CCO)c1cccc(F)c1 + chlorine, ClCl | 111 | 108 |
| CSc1cc2ccc(CCl)cc2o1 + hydrogen chloride, Cl = CSc1cc2ccc(C)cc2o1 + chlorine, ClCl | 114 | 110 |
| CSc1cc2c([N+](=O)[O-])cc(C)cc2o1 + water, O = CSc1cc2ccc(C)cc2o1 + nitric acid, O[N+](=O)[O-] | 131 | 123 |
| CSc1cc2ccc(C)c(Cl)c2o1 + hydrogen chloride, Cl = CSc1cc2ccc(C)cc2o1 + chlorine, ClCl | 119 | 115 |
| CSc1cc2cc(Cl)c(C)cc2o1 + hydrogen chloride, Cl = CSc1cc2ccc(C)cc2o1 + chlorine, ClCl | 118 | 113 |
| Cc1ccc2cc(S(C)=O)oc2c1 + water, O = CSc1cc2ccc(C)cc2o1 + hydrogen peroxide, OO | 198 | 191 |
| Cc1ccc2cc(SCCl)oc2c1 + hydrogen chloride, Cl = CSc1cc2ccc(C)cc2o1 + chlorine, ClCl | 111 | 107 |
| CSc1cc2ccc(C)c([N+](=O)[O-])c2o1 + water, O = CSc1cc2ccc(C)cc2o1 + nitric acid, O[N+](=O)[O-] | 103 | 94 |
| ethane, CC + CNC(=O)C(N)NC(C)=O = CCNC(=O)C(N)NC(C)=O + methane, C | -19 | -13 |
| CC(=O)NC(N)C(=O)O + ethylamine, CCN = CCNC(=O)C(N)NC(C)=O + water, O | -43 | -40 |
| CCNC(=O)C(N)(Cl)NC(C)=O + hydrogen chloride, Cl = CCNC(=O)C(N)NC(C)=O + chlorine, ClCl | 116 | 110 |
| CCNC(=O)C(N)NC(=O)CCl + hydrogen chloride, Cl = CCNC(=O)C(N)NC(C)=O + chlorine, ClCl | 109 | 104 |
| acetic acid, CC(=O)O + CCNC(=O)C(N)N = CCNC(=O)C(N)NC(C)=O + water, O | -31 | -24 |
| C=CC(OCCCl)[N+](=O)[O-] = C=COC(C=C)[N+](=O)[O-] + hydrogen chloride, Cl | 52 | 8 |
| C=COC(N)C=C + 2 water, O = C=COC(C=C)[N+](=O)[O-] + 3 hydrogen, [H][H] | 461 | 444 |
| C=COC(C1CC=CCC1)[N+](=O)[O-] = C=COC(C=C)[N+](=O)[O-] + 1,3-butadiene, C=CC=C | 178 | 115 |
| C=COC(CC)[N+](=O)[O-] = C=COC(C=C)[N+](=O)[O-] + hydrogen, [H][H] | 139 | 103 |
| C=CC(OCCBr)[N+](=O)[O-] = C=COC(C=C)[N+](=O)[O-] + hydrogen bromide, Br | 61 | 16 |
| ethylene, C=C + C=COC(C)[N+](=O)[O-] = C=COC(C=C)[N+](=O)[O-] + methane, C | -8 | -5 |
| propene, C=CC + C=COC[N+](=O)[O-] = C=COC(C=C)[N+](=O)[O-] + methane, C | -23 | -14 |
| C=COC(CCBr)[N+](=O)[O-] = C=COC(C=C)[N+](=O)[O-] + hydrogen bromide, Br | 78 | 31 |